Enthalpies of isomers (calculated, gas phase, 298.15 K)

C8H9NO (±1.9 kJ/mol)

| isomer | ΔH relative to the lowest isomer listed (kJ/mol) |
| --- | --- |
| CC#C[C@H](CC#N)CC=O | 187.7 |
| N#CC/C=C/C=C/C=C/O | 151.5 |
| N#CC[C@H]1CCC=C1C=O | 61.6 |
| C=CCc1cc[nH]c(=O)c1 | 25.6 |
| CC(=O)c1ccncc1C | 0.0 |

C13H16BBrO5S4 (±1.4 kJ/mol)

| isomer | ΔH relative to the lowest isomer listed (kJ/mol) |
| --- | --- |
| CS(=O)(=O)[C@]1(CSc2cccc(C(=O)CS)c2Br)SC[C@H]1B(O)O | 10.2 |
| CS(=O)(=O)[C@]1(CSc2cccc(C(=O)CS)c2Br)SC[C@@H]1B(O)O | 0.0 |

C6H13O4P (±2 kJ/mol)

| isomer | ΔH relative to the lowest isomer listed (kJ/mol) |
| --- | --- |
| CO[C@](O)(CP(C)C)C(=O)O | 222.6 |
| CC(=O)OC(O)(O)CP(C)C | 165.7 |
| COP(=O)(OC)[C@H]1CCCO1 | 79.7 |
| CC/C=C\OP(=O)(OC)OC | 30.9 |
| CO[P@](C)(=O)OCCC(C)=O | 0.0 |

C4H7O2P (±1.4 kJ/mol)

| isomer | ΔH relative to the lowest isomer listed (kJ/mol) |
| --- | --- |
| COC(=O)/C=C\P | 9.6 |
| CC(=O)O/C=C\P | 1.1 |
| CC(=O)[P@H]CC=O | 0.0 |

C13H16O (±1 kJ/mol)

| isomer | ΔH relative to the lowest isomer listed (kJ/mol) |
| --- | --- |
| C(=C/C1CCOCC1)/c1ccccc1 | 7.7 |
| C(=C\C1CCOCC1)/c1ccccc1 | 0.0 |

C17H22BrNO3 (±1.3 kJ/mol)

| isomer | ΔH relative to the lowest isomer listed (kJ/mol) |
| --- | --- |
| CO[C@H]1C[C@H](COc2cccc3c2CCCC3)[C@H]1/C(Br)=N\O | 11.7 |
| CO[C@H]1C[C@@H](COc2cccc3c2CCCC3)[C@H]1/C(Br)=N/O | 9.5 |
| CO[C@H]1C[C@H](COc2cccc3c2CCCC3)[C@@H]1/C(Br)=N\O | 7.7 |
| CO[C@H]1C[C@H](COc2cccc3c2CCCC3)[C@H]1/C(Br)=N/O | 0.0 |